Computed enthalpies of isomers (isolated molecules, 298.15 K):

C12H22N2O2 (±0.3 kcal/mol)

{"isomer": "CC(C)[C@H]1C[C@H]2CCCN[C@@H]2C[C@H]1[N+](=O)[O-]", "delta_h_relative_to_the_lowest_isomer_listed_kcal_per_mol": 1.8}
{"isomer": "CC(C)[C@H]1C[C@H]2CCCN[C@@H]2C[C@@H]1[N+](=O)[O-]", "delta_h_relative_to_the_lowest_isomer_listed_kcal_per_mol": 0.0}
{"isomer": "CC(C)[C@H]1C[C@H]2CCCN[C@H]2C[C@H]1[N+](=O)[O-]", "delta_h_relative_to_the_lowest_isomer_listed_kcal_per_mol": 5.0}
{"isomer": "CC(C)[C@H]1C[C@H]2CCCN[C@H]2C[C@@H]1[N+](=O)[O-]", "delta_h_relative_to_the_lowest_isomer_listed_kcal_per_mol": 1.8}

C7H11NO2 (±0.5 kcal/mol)

{"isomer": "NC(=O)CCC(=O)C1CC1", "delta_h_relative_to_the_lowest_isomer_listed_kcal_per_mol": 2.0}
{"isomer": "C#C[C@H](NC(C)C)C(=O)O", "delta_h_relative_to_the_lowest_isomer_listed_kcal_per_mol": 33.9}
{"isomer": "C=C(/C=C\\OC)NC(C)=O", "delta_h_relative_to_the_lowest_isomer_listed_kcal_per_mol": 22.4}
{"isomer": "CC(C)(C)c1coc(O)n1", "delta_h_relative_to_the_lowest_isomer_listed_kcal_per_mol": 0.0}

C6H9NOS (±0.19 kcal/mol)

{"isomer": "N#C[C@H]1CCC[C@H](S)O1", "delta_h_relative_to_the_lowest_isomer_listed_kcal_per_mol": 0.0}
{"isomer": "N#C[C@H]1CCC[C@@H](S)O1", "delta_h_relative_to_the_lowest_isomer_listed_kcal_per_mol": 1.4}

C15H19N3O3 (±0.3 kcal/mol)

{"isomer": "C#Cc1cncc(C(=O)O[C@H]2CCC[C@](NN)(OC)C2)c1", "delta_h_relative_to_the_lowest_isomer_listed_kcal_per_mol": 0.0}
{"isomer": "C#Cc1cncc(C(=O)O[C@H]2CCC[C@@](NN)(OC)C2)c1", "delta_h_relative_to_the_lowest_isomer_listed_kcal_per_mol": 1.2}